**Conformers, computed (isolated molecules, atoms numbered as in the SMILES, hydrogens last, ±0.1 kcal/mol)**

COC1(NC(=O)[C@@H]2C[C@@H](CP(C)C)C[C@@H]2C)CCCCC1

conformer  shape                                                                                                                            ΔE (kcal/mol)
1          C1-O2-C3-N4 72°; O2-C3-N4-C5 176°; C3-N4-C5-O6 12°; N4-C5-C7-C8 -160°; C8-C9-C10-P11 -175°; O2 on C3 axial; N4 on C3 equatorial  0.00
2          C1-O2-C3-N4 -73°; O2-C3-N4-C5 -177°; C3-N4-C5-O6 -8°; N4-C5-C7-C8 -19°; C8-C9-C10-P11 -80°; O2 on C3 axial; N4 on C3 equatorial  1.42
3          C1-O2-C3-N4 71°; O2-C3-N4-C5 -92°; C3-N4-C5-O6 2°; N4-C5-C7-C8 27°; C8-C9-C10-P11 59°; O2 on C3 axial; N4 on C3 equatorial       2.18
4          C1-O2-C3-N4 -59°; O2-C3-N4-C5 -62°; C3-N4-C5-O6 -1°; N4-C5-C7-C8 -163°; C8-C9-C10-P11 -81°; O2 on C3 axial; N4 on C3 equatorial  2.21
5          C1-O2-C3-N4 -72°; O2-C3-N4-C5 -176°; C3-N4-C5-O6 -9°; N4-C5-C7-C8 67°; C8-C9-C10-P11 -164°; O2 on C3 axial; N4 on C3 equatorial  2.28

COC1(NC(=O)[C@@H]2C[C@@H](CP(C)C)C[C@H]2C)CCCCC1

conformer  shape                                                                                                                          ΔE (kcal/mol)
1          C1-O2-C3-N4 58°; O2-C3-N4-C5 59°; C3-N4-C5-O6 6°; N4-C5-C7-C8 -154°; C8-C9-C10-P11 -179°; O2 on C3 axial; N4 on C3 equatorial  0.00
2          C1-O2-C3-N4 -66°; O2-C3-N4-C5 91°; C3-N4-C5-O6 -2°; N4-C5-C7-C8 28°; C8-C9-C10-P11 -70°; O2 on C3 axial; N4 on C3 equatorial   0.89
3          C1-O2-C3-N4 60°; O2-C3-N4-C5 61°; C3-N4-C5-O6 9°; N4-C5-C7-C8 -154°; C8-C9-C10-P11 -89°; O2 on C3 axial; N4 on C3 equatorial   0.90
4          C1-O2-C3-N4 58°; O2-C3-N4-C5 61°; C3-N4-C5-O6 3°; N4-C5-C7-C8 -110°; C8-C9-C10-P11 -57°; O2 on C3 axial; N4 on C3 equatorial   1.48
5          C1-O2-C3-N4 57°; O2-C3-N4-C5 61°; C3-N4-C5-O6 5°; N4-C5-C7-C8 55°; C8-C9-C10-P11 -83°; O2 on C3 axial; N4 on C3 equatorial     3.24

COC1(NC(=O)[C@@H]2C[C@H](CP(C)C)C[C@@H]2C)CCCCC1

conformer  shape                                                                                                                           ΔE (kcal/mol)
1          C1-O2-C3-N4 -67°; O2-C3-N4-C5 91°; C3-N4-C5-O6 -1°; N4-C5-C7-C8 -2°; C8-C9-C10-P11 60°; O2 on C3 axial; N4 on C3 equatorial     0.00
2          C1-O2-C3-N4 -67°; O2-C3-N4-C5 92°; C3-N4-C5-O6 0°; N4-C5-C7-C8 8°; C8-C9-C10-P11 174°; O2 on C3 axial; N4 on C3 equatorial      0.29
3          C1-O2-C3-N4 59°; O2-C3-N4-C5 61°; C3-N4-C5-O6 5°; N4-C5-C7-C8 11°; C8-C9-C10-P11 -178°; O2 on C3 axial; N4 on C3 equatorial     1.11
4          C1-O2-C3-N4 -58°; O2-C3-N4-C5 -61°; C3-N4-C5-O6 -3°; N4-C5-C7-C8 -163°; C8-C9-C10-P11 60°; O2 on C3 axial; N4 on C3 equatorial  1.18
5          C1-O2-C3-N4 72°; O2-C3-N4-C5 179°; C3-N4-C5-O6 9°; N4-C5-C7-C8 0°; C8-C9-C10-P11 67°; O2 on C3 axial; N4 on C3 equatorial       2.08

COC1(NC(=O)[C@@H]2C[C@H](CP(C)C)C[C@H]2C)CCCCC1

conformer  shape                                                                                                                          ΔE (kcal/mol)
1          C1-O2-C3-N4 -66°; O2-C3-N4-C5 89°; C3-N4-C5-O6 2°; N4-C5-C7-C8 -128°; C8-C9-C10-P11 180°; O2 on C3 axial; N4 on C3 equatorial  0.00
2          C1-O2-C3-N4 -65°; O2-C3-N4-C5 90°; C3-N4-C5-O6 1°; N4-C5-C7-C8 -119°; C8-C9-C10-P11 174°; O2 on C3 axial; N4 on C3 equatorial  0.40
3          C1-O2-C3-N4 55°; O2-C3-N4-C5 63°; C3-N4-C5-O6 7°; N4-C5-C7-C8 -142°; C8-C9-C10-P11 66°; O2 on C3 equatorial; N4 on C3 axial    1.47
4          C1-O2-C3-N4 54°; O2-C3-N4-C5 65°; C3-N4-C5-O6 8°; N4-C5-C7-C8 65°; C8-C9-C10-P11 58°; O2 on C3 equatorial; N4 on C3 axial      2.37
5          C1-O2-C3-N4 -67°; O2-C3-N4-C5 91°; C3-N4-C5-O6 6°; N4-C5-C7-C8 65°; C8-C9-C10-P11 169°; O2 on C3 axial; N4 on C3 equatorial    2.38

C=C[C@@H]1C[C@@H]2Cc3[nH]cnc3N[C@]2(C(F)F)C1

conformer  shape                                    ΔE (kcal/mol)
1          C1-C2-C3-C4 -120°; N12-C13-C14-F15 177°  0.00
2          C1-C2-C3-C4 -118°; N12-C13-C14-F15 -59°  1.39
3          C1-C2-C3-C4 -5°; N12-C13-C14-F15 176°    1.63
4          C1-C2-C3-C4 -119°; N12-C13-C14-F15 179°  1.89

CCCS(=O)(=O)NCSC

conformer  shape                                                                                       ΔE (kcal/mol)
1          C1-C2-C3-S4 71°; C2-C3-S4-O5 -74°; C3-S4-N7-C8 116°; S4-N7-C8-S9 102°; N7-C8-S9-C10 -66°    0.00
2          C1-C2-C3-S4 -179°; C2-C3-S4-O5 179°; C3-S4-N7-C8 -95°; S4-N7-C8-S9 173°; N7-C8-S9-C10 -66°  0.37
3          C1-C2-C3-S4 -179°; C2-C3-S4-O5 64°; C3-S4-N7-C8 -95°; S4-N7-C8-S9 171°; N7-C8-S9-C10 -65°   0.69
4          C1-C2-C3-S4 70°; C2-C3-S4-O5 -78°; C3-S4-N7-C8 -95°; S4-N7-C8-S9 171°; N7-C8-S9-C10 -66°    1.17
5          C1-C2-C3-S4 73°; C2-C3-S4-O5 -58°; C3-S4-N7-C8 -109°; S4-N7-C8-S9 175°; N7-C8-S9-C10 -67°   1.30